Bond lengths and angles of COC(=O)[C@H]1C[C@H](OC(=O)c2ccc3onnc3c2)CCN1 (computed, gas phase, atoms numbered as in the SMILES, hydrogens last)

| bond | length (Å) |
| --- | --- |
| C1-O2 | 1.434 |
| O2-C3 | 1.340 |
| C3=O4 | 1.205 |
| C3-C5 | 1.531 |
| C5-C6 | 1.527 |
| C6-C7 | 1.513 |
| C7-O8 | 1.444 |
| O8-C9 | 1.340 |
| C9=O10 | 1.207 |
| C9-C11 | 1.488 |
| C11:C12 | 1.412 |
| C12:C13 | 1.382 |
| C13:C14 | 1.394 |
| C14:O15 | 1.331 |
| O15:N16 | 1.478 |
| N16:N17 | 1.240 |
| N17:C18 | 1.389 |
| C18:C19 | 1.390 |
| C7-C20 | 1.516 |
| C20-C21 | 1.521 |
| C21-N22 | 1.464 |
| N22-C5 | 1.450 |
| C19:C11 | 1.386 |
| C18:C14 | 1.387 |
| C1-H23 | 1.083 |
| C1-H24 | 1.087 |
| C1-H25 | 1.086 |
| C5-H26 | 1.093 |
| C6-H27 | 1.087 |
| C6-H28 | 1.090 |
| C7-H29 | 1.092 |
| C12-H30 | 1.080 |
| C13-H31 | 1.078 |
| C19-H32 | 1.078 |
| C20-H33 | 1.089 |
| C20-H34 | 1.092 |
| C21-H35 | 1.088 |
| C21-H36 | 1.097 |
| N22-H37 | 1.012 |

| angle | value (degrees) |
| --- | --- |
| C1-O2-C3 | 114.4 |
| O2-C3-O4 | 123.5 |
| O2-C3-C5 | 112.5 |
| O4-C3-C5 | 123.9 |
| C3-C5-C6 | 113.4 |
| C3-C5-N22 | 112.4 |
| C6-C5-N22 | 110.0 |
| C5-C6-C7 | 110.2 |
| C6-C7-O8 | 106.4 |
| C6-C7-C20 | 110.9 |
| O8-C7-C20 | 110.8 |
| C7-O8-C9 | 116.1 |
| O8-C9-O10 | 124.3 |
| O8-C9-C11 | 112.0 |